# Calculated reaction enthalpies from bond strengths (gas phase, 298.15 K, bond dissociation enthalpies in kJ/mol, from a machine-learned potential, ±3 kJ/mol)

C#Cc1ccnc(Cc2ccccc2)c1 + chlorine, ClCl -> hydrogen chloride, Cl + C#Cc1ccnc(Cc2ccccc2Cl)c1: ΔH -125 kJ/mol
  broken: H-C in C#Cc1ccnc(Cc2ccccc2)c1 471, Cl-Cl in chlorine, ClCl 242
  formed: H-Cl in hydrogen chloride, Cl 431, C-Cl in C#Cc1ccnc(Cc2ccccc2Cl)c1 407

N#Cc1cccc(OCCN)c1 + chloromethane, CCl -> CCOc1cccc(C#N)c1 + NCCl: ΔH -23 kJ/mol
  broken: C-C in N#Cc1cccc(OCCN)c1 345, C-Cl in chloromethane, CCl 350
  formed: C-C in CCOc1cccc(C#N)c1 375, C-Cl in NCCl 343